## Computed geometry (gas phase, Å, at the energy minimum)

### c1ccc(CCc2cccc(C3CC3)c2)cc1, C17H18

35
C17H18
H 1.29 -1.91 -2.38
C -0.47 -2.46 2.05
C -0.49 1.05 -0.74
H 2.86 2.63 -1.80
H -0.22 -0.48 -3.71
H -2.16 1.78 2.71
H -0.65 -2.58 3.11
H -0.22 -2.74 -2.74
H 1.71 3.41 0.25
H -2.37 -3.27 1.47
C 0.06 2.06 0.04
H 1.49 -1.63 2.31
H -1.18 3.46 1.17
C 0.73 -1.93 1.60
C -1.20 -2.70 -0.23
C -0.63 2.53 1.28
H -0.09 3.07 3.37
C -1.23 1.53 2.23
C 1.36 1.16 -2.26
C -1.44 -2.85 1.13
C 1.27 2.63 -0.35
C 0.96 -1.78 0.24
H -1.10 0.48 1.99
C 1.92 2.18 -1.50
H -1.96 -3.00 -0.95
C 0.00 2.30 2.62
H 1.89 -1.35 -0.11
H 0.94 1.76 2.63
C 0.22 -1.92 -2.16
C -0.00 -2.16 -0.69
H -1.42 0.59 -0.43
C 0.15 0.58 -1.89
H -1.49 -0.64 -2.50
C -0.41 -0.60 -2.64
H 1.87 0.81 -3.15

Rotational constants (GHz): 0.607, 0.455, 0.309

### C#CC[C@H](C)N(C)C, C7H13N

21
C7H13N
C 0.90 -1.73 -1.11
H -0.42 0.88 2.34
C 1.69 0.51 -1.10
H 1.02 0.81 -1.93
H -0.36 -1.13 0.97
H -4.27 0.59 1.78
H 0.73 1.70 1.30
C 0.01 -0.20 0.53
H 0.16 -1.56 -1.91
N 1.15 -0.57 -0.29
C -3.38 0.54 1.19
H 0.54 -2.55 -0.49
C 0.42 0.73 1.67
H -1.36 -0.18 -1.16
H 1.83 -2.05 -1.59
C -2.39 0.50 0.52
H 1.89 1.39 -0.49
H -0.89 1.42 -0.61
H 2.63 0.19 -1.55
H 1.25 0.28 2.22
C -1.16 0.42 -0.27

Rotational constants (GHz): 3.605, 1.189, 1.069

### C#C[C@]1(O)[C@H](C(=O)O)CCC[C@H]1C=C, C11H14O3

28
C11H14O3
C -1.74 -0.56 -0.39
C -0.55 1.53 0.37
C 0.61 -0.73 0.52
C -0.41 -1.31 -0.49
C -0.44 -1.05 -3.01
H -2.53 1.44 -0.45
H -1.46 -0.70 -3.04
C -0.29 -1.14 3.02
H 1.16 0.88 -0.76
H 0.07 -1.16 -3.96
H -1.26 1.15 -1.61
O 1.82 2.70 1.20
H -0.63 -1.31 4.01
H 1.21 -1.70 -1.92
C 0.78 0.78 0.27
H -0.91 1.45 1.40
O 2.69 0.73 1.76
H -0.56 -2.35 -0.18
H -2.16 -0.75 0.60
C 1.85 1.36 1.16
C 0.11 -0.95 1.89
C 0.19 -1.35 -1.88
H 2.45 -1.05 0.96
O 1.82 -1.43 0.33
H 2.56 2.97 1.76
H -2.44 -0.97 -1.12
C -1.57 0.94 -0.59
H -0.39 2.58 0.16

Rotational constants (GHz): 0.977, 0.579, 0.545

### C#C[C@@]1(O)[C@H](C(=O)O)CCC[C@H]1C=C, C11H14O3

28
C11H14O3
H -1.34 -1.48 1.66
C 0.72 -0.49 0.13
C -1.18 1.11 0.57
H -3.06 0.14 0.94
H -0.10 0.87 -1.28
H 1.60 2.41 -1.96
C 1.40 -0.62 2.71
C -1.58 -1.38 0.59
C 1.79 2.62 -0.92
O 1.91 -0.72 -0.64
C -2.18 -0.01 0.32
H 1.33 2.21 1.09
H -1.60 2.08 0.28
C 1.13 1.97 0.05
O -1.73 -2.02 -2.08
C 0.12 0.89 -0.21
C -0.29 -1.60 -0.21
H 0.17 -2.55 0.08
H -0.94 1.17 1.63
H 1.18 -1.34 -2.07
H -2.52 0.03 -0.72
H 2.51 3.39 -0.69
C -0.63 -1.75 -1.70
O 0.39 -1.62 -2.57
C 1.08 -0.56 1.55
H 1.68 -0.67 3.74
H -2.29 -2.16 0.33
H 2.43 0.09 -0.62

Rotational constants (GHz): 0.901, 0.626, 0.565

### [N-]=[N+]=Nc1ccc(C2CC2)cc1, C9H9N3

21
C9H9N3
C 0.93 0.37 0.36
N 2.30 -1.98 -2.11
H 2.89 -0.24 -0.32
C 1.82 -0.36 -0.42
N 1.86 -2.78 -2.94
H 1.33 1.07 1.08
H -1.94 3.10 1.45
C -0.04 -1.45 -1.50
H -0.18 2.82 1.11
C -0.45 0.21 0.23
H -0.43 -2.16 -2.22
C -1.41 0.98 1.05
H -1.90 1.30 3.20
C -0.92 -0.71 -0.71
C 1.33 -1.27 -1.35
H -1.98 -0.85 -0.83
C -1.09 1.33 2.48
N 1.58 -3.54 -3.72
H -2.45 0.75 0.85
C -1.12 2.41 1.44
H -0.13 1.01 2.86

Rotational constants (GHz): 3.695, 0.432, 0.399

### O=C(N[C@]1(OC(F)(F)F)CCCO1)N(CO)[C@H]1NC[C@H](S)[C@@H]1F, C11H17F4N3O4S

40
C11H17F4N3O4S
H -1.55 -0.99 1.73
H -2.18 -1.30 -1.24
C 0.27 0.29 0.28
N 1.55 0.80 0.23
C 2.60 -0.05 -0.28
H 3.48 0.58 -0.38
C 3.46 -2.20 -0.25
O 1.35 3.17 0.44
O 0.02 -0.85 -0.08
C -3.89 2.39 0.91
H -0.47 2.14 0.69
F 3.34 -0.11 -2.52
C -2.07 0.81 0.70
F -4.76 1.37 0.99
C -2.46 -0.43 1.51
N 2.93 -1.16 0.63
H 1.70 3.28 -0.45
N -0.67 1.15 0.77
H 1.49 1.93 2.00
H 3.44 -3.17 0.24
H 1.40 -0.38 -2.12
C 2.36 -0.64 -1.69
F -4.27 3.31 1.78
C 2.56 -2.14 -1.50
H 4.49 -1.97 -0.52
F -3.99 2.91 -0.30
C -3.38 -1.23 0.58
S 3.12 -3.05 -2.94
O -2.51 0.63 -0.60
H 4.17 -2.28 -3.21
H -3.22 -2.30 0.66
H -3.82 -0.65 -1.49
O -2.64 2.02 1.24
H 2.05 -1.49 1.00
C 1.90 1.98 0.99
C -2.99 -0.71 -0.80
H -4.42 -1.01 0.79
H 2.98 2.03 1.04
H 1.59 -2.56 -1.25
H -2.92 -0.14 2.44

Rotational constants (GHz): 0.471, 0.118, 0.106